Heats of reaction, calculated (isolated molecules, 298.15 K, machine-learned potential, ±3 kJ/mol)

reaction: type | heat of reaction (kJ/mol)
- COCC(=O)NCOC(C)=O + water (O) -> acetic acid (CC(=O)O) + COCC(=O)NCO: hydrolysis of the C(=O)-O bond | 10
- COC(=O)c1c[nH]c(Cl)n1 + nitric acid (O[N+](=O)[O-]) -> COC(=O)c1nc(Cl)[nH]c1[N+](=O)[O-] + water (O): nitration of the aromatic ring with nitric acid | -83
- CC(=O)COc1cccc(C(C)(C)C)c1 + chlorine (ClCl) -> CC(=O)COc1cc(Cl)cc(C(C)(C)C)c1 + hydrogen chloride (Cl): chlorination of the aromatic ring | -124